Heats of reaction, calculated (gas phase, 298.15 K, machine-learned potential, ±0.8 kcal/mol)

reaction                                                                                                   type                                             reaction enthalpy (kcal/mol)
COC(=O)CC(C(=O)O)C(C)(C)C + chlorine, ClCl → COC(=O)CC(C(=O)O)C(C)(C)CCl + hydrogen chloride, Cl           chlorination of a saturated carbon               -27.6
COC(=O)CC(C(=O)O)C(C)(C)C + chlorine, ClCl → CC(C)(C)C(CC(=O)OCCl)C(=O)O + hydrogen chloride, Cl           chlorination of a saturated carbon               -27.1
CN(C)c1c[nH]c2cc(S)ccc12 + nitric acid, O[N+](=O)[O-] → CN(C)c1c([N+](=O)[O-])[nH]c2cc(S)ccc12 + water, O  nitration of the aromatic ring with nitric acid  -27.9
CN(C)c1c[nH]c2cc(S)ccc12 + chlorine, ClCl → CN(C)c1c[nH]c2c(Cl)c(S)ccc12 + hydrogen chloride, Cl           chlorination of the aromatic ring                -30.5
C=CC=C(Cl)C(=O)C(C)C + water, O → C=CCC(O)(Cl)C(=O)C(C)C                                                   addition of water to the C=C bond                -10.3
C=CC=C(Cl)C(=O)C(C)C + hydrogen bromide, Br → CC(C)C(=O)C(Cl)=CCCBr                                        addition of hydrogen bromide to the C=C bond     -12.1